# Geometry (calculated, isolated molecules, Å, at the energy minimum)

57
C19H33N3O2
H 0.8581 3.4826 -2.1369
O 1.8499 0.6335 5.8704
H -1.9793 2.1290 0.9613
H -2.1571 -1.5403 -0.1238
N 0.8648 0.1160 3.9239
C 1.3421 1.0265 4.8377
H 0.2582 2.8676 4.8447
H 2.8571 -0.1334 0.1969
C -1.1806 1.4279 1.1430
C 0.2149 -0.3726 0.2864
C -0.7072 0.6715 0.0645
C -0.7022 1.2653 2.4281
C 0.6296 -1.4814 -0.7101
H 1.1086 -0.8321 4.1643
C -0.3646 -2.7075 -0.5422
C 0.6254 2.5141 -1.6949
H 2.1560 -2.4535 0.5462
C 2.0875 -1.9333 -0.4059
H 1.3267 2.6962 3.4517
H 3.2054 -0.5013 -1.3454
H -0.3142 -0.8352 -2.5953
C 0.6637 -1.0442 -2.1824
H 0.6232 -3.6789 1.1613
H -2.8810 0.0626 -1.5515
C 1.2264 2.4934 4.5150
H -0.6771 -2.5695 1.6188
C 0.7271 -0.4664 1.5922
N -1.2257 0.9432 -1.2506
C -0.3552 -3.2954 0.8742
H -0.7103 -4.6682 -1.3527
H -2.6857 3.2720 -1.1804
H 1.1449 -1.8213 -2.7758
H -0.9465 3.0836 -3.8454
C -1.2254 2.1656 -3.3286
H -1.4521 4.3304 -1.8684
H -1.9187 -1.9002 -1.8471
H 1.2549 -0.1407 -2.2952
H 0.9910 -4.2364 -1.3412
C -0.8716 2.2682 -1.8480
H -2.2956 2.0130 -3.4553
C -1.6161 3.4592 -1.2342
H 2.3700 -2.6644 -1.1610
H -1.2411 3.7045 -0.2424
C -0.0115 -3.8456 -1.5093
C -1.8090 -2.2894 -0.8341
C 0.3094 0.3352 2.6472
H 1.2184 1.7627 -2.2086
O -2.6698 0.9149 -1.1613
N 3.1099 -0.8949 -0.4197
H -0.6939 1.3324 -3.7871
H -1.1161 1.8375 3.2446
H 0.9221 2.5409 -0.6471
H -1.0528 -4.1333 0.9091
H -2.4596 -3.1606 -0.7456
H -0.0950 -3.5408 -2.5509
H 1.4694 -1.2167 1.8215
H 2.0001 3.0079 5.0752
SMILES: CC(=O)Nc1ccc(N(O)C(C)(C)C)c([C@@](C)(CN)C(C)(C)C)c1